Computed reaction enthalpies from bond strengths (isolated molecules, 298.15 K, bond dissociation enthalpies in kcal/mol, ±0.5 kcal/mol)

O=C(O)C(=O)C=CCO + water (O) -> hydrogen peroxide (OO) + CC=CC(=O)C(=O)O: ΔH 59.4 kcal/mol
  broken: O-C in O=C(O)C(=O)C=CCO 74.8, O-H in water (O) 118.6
  formed: O-O in hydrogen peroxide (OO) 50.1, C-H in CC=CC(=O)C(=O)O 83.9